Calculated bond lengths and angles (isolated molecules, atoms numbered as in the SMILES, hydrogens last)

NS(=O)(=O)c1c(Oc2cnc[nH]2)cc(C(F)F)c2c1OCN2:

| bond | length (Å) |
| --- | --- |
| N1-S2 | 1.624 |
| S2=O3 | 1.429 |
| S2=O4 | 1.419 |
| S2-C5 | 1.770 |
| C5:C6 | 1.408 |
| C6-O7 | 1.388 |
| O7-C8 | 1.368 |
| C8:C9 | 1.362 |
| C9:N10 | 1.378 |
| N10:C11 | 1.312 |
| C11:N12 | 1.359 |
| C6:C13 | 1.380 |
| C13:C14 | 1.398 |
| C14-C15 | 1.497 |
| C15-F16 | 1.365 |
| C15-F17 | 1.350 |
| C14:C18 | 1.377 |
| C18:C19 | 1.397 |
| C19-O20 | 1.350 |
| O20-C21 | 1.450 |
| C21-N22 | 1.455 |
| C19:C5 | 1.386 |
| N12:C8 | 1.368 |
| N22-C18 | 1.416 |

| angle | value (degrees) |
| --- | --- |
| N1-S2-O3 | 106.6 |
| N1-S2-O4 | 107.0 |
| N1-S2-C5 | 106.8 |
| O3-S2-O4 | 121.3 |
| O3-S2-C5 | 106.2 |
| O4-S2-C5 | 108.2 |
| S2-C5-C6 | 119.9 |
| S2-C5-C19 | 123.3 |
| C6-C5-C19 | 116.7 |
| C5-C6-O7 | 116.9 |
| C5-C6-C13 | 122.7 |
| O7-C6-C13 | 120.2 |
| C6-O7-C8 | 115.2 |
| O7-C8-C9 | 132.3 |

CC(=O)[C@@]1([N+](=O)[O-])CCCC[C@H]1CC[C@@H](/C=N/O)c1ncno1:

| bond | length (Å) |
| --- | --- |
| C1-C2 | 1.509 |
| C2=O3 | 1.210 |
| C2-C4 | 1.539 |
| C4-N5 | 1.523 |
| N5=O6 | 1.223 |
| N5-O7 | 1.220 |
| C4-C8 | 1.540 |
| C8-C9 | 1.524 |
| C9-C10 | 1.521 |
| C10-C11 | 1.522 |
| C11-C12 | 1.530 |
| C12-C13 | 1.531 |
| C13-C14 | 1.529 |
| C14-C15 | 1.535 |
| C15-C16 | 1.501 |
| C16=N17 | 1.272 |
| N17-O18 | 1.397 |
| C15-C19 | 1.494 |
| C19:N20 | 1.296 |
| N20:C21 | 1.374 |
| C21:N22 | 1.300 |
| N22:O23 | 1.401 |
| C12-C4 | 1.541 |
| O23:C19 | 1.335 |

| angle | value (degrees) |
| --- | --- |
| C1-C2-O3 | 120.7 |
| C1-C2-C4 | 120.7 |
| O3-C2-C4 | 118.5 |
| C2-C4-N5 | 107.5 |
| C2-C4-C8 | 112.7 |
| C2-C4-C12 | 110.8 |
| N5-C4-C8 | 103.5 |
| N5-C4-C12 | 110.4 |
| C8-C4-C12 | 111.6 |
| C4-N5-O6 | 115.4 |
| C4-N5-O7 | 119.8 |
| O6-N5-O7 | 124.7 |
| C4-C8-C9 | 114.1 |
| C8-C9-C10 | 111.1 |

CC(=O)N[C@@H]1[C@@H](Cc2c[nH]cn2)C[C@@H]2NCNC[C@@]2(N)[C@@H]1Cl:

| bond | length (Å) |
| --- | --- |
| C1-C2 | 1.509 |
| C2=O3 | 1.224 |
| C2-N4 | 1.352 |
| N4-C5 | 1.444 |
| C5-C6 | 1.541 |
| C6-C7 | 1.537 |
| C7-C8 | 1.490 |
| C8:C9 | 1.368 |
| C9:N10 | 1.375 |
| N10:C11 | 1.356 |
| C11:N12 | 1.312 |
| C6-C13 | 1.529 |
| C13-C14 | 1.515 |
| C14-N15 | 1.460 |
| N15-C16 | 1.465 |
| C16-N17 | 1.445 |
| N17-C18 | 1.457 |
| C18-C19 | 1.540 |
| C19-N20 | 1.466 |
| C19-C21 | 1.528 |
| C21-Cl22 | 1.799 |
| C21-C5 | 1.531 |
| N12:C8 | 1.383 |
| C19-C14 | 1.542 |

| angle | value (degrees) |
| --- | --- |
| C1-C2-O3 | 121.8 |
| C1-C2-N4 | 115.6 |
| O3-C2-N4 | 122.6 |
| C2-N4-C5 | 120.5 |
| N4-C5-C6 | 110.8 |
| N4-C5-C21 | 111.4 |
| C6-C5-C21 | 110.5 |
| C5-C6-C7 | 110.8 |
| C5-C6-C13 | 110.0 |
| C7-C6-C13 | 114.3 |
| C6-C7-C8 | 113.6 |
| C7-C8-C9 | 128.5 |
| C7-C8-N12 | 121.7 |
| C9-C8-N12 | 109.8 |

CC(=O)N[C@@H]1[C@@H](Cc2c[nH]cn2)C[C@H]2NCNC[C@@]2(N)[C@H]1Cl:

| bond | length (Å) |
| --- | --- |
| C1-C2 | 1.510 |
| C2=O3 | 1.220 |
| C2-N4 | 1.360 |
| N4-C5 | 1.455 |
| C5-C6 | 1.533 |
| C6-C7 | 1.537 |
| C7-C8 | 1.494 |
| C8:C9 | 1.369 |
| C9:N10 | 1.376 |
| N10:C11 | 1.356 |
| C11:N12 | 1.311 |
| C6-C13 | 1.526 |
| C13-C14 | 1.527 |
| C14-N15 | 1.468 |
| N15-C16 | 1.464 |
| C16-N17 | 1.446 |
| N17-C18 | 1.459 |
| C18-C19 | 1.544 |
| C19-N20 | 1.459 |
| C19-C21 | 1.529 |
| C21-Cl22 | 1.809 |
| C21-C5 | 1.526 |
| N12:C8 | 1.383 |
| C19-C14 | 1.541 |

| angle | value (degrees) |
| --- | --- |
| C1-C2-O3 | 121.9 |
| C1-C2-N4 | 115.1 |
| O3-C2-N4 | 123.0 |
| C2-N4-C5 | 123.9 |
| N4-C5-C6 | 112.2 |
| N4-C5-C21 | 112.0 |
| C6-C5-C21 | 109.8 |
| C5-C6-C7 | 111.3 |
| C5-C6-C13 | 109.6 |
| C7-C6-C13 | 112.0 |
| C6-C7-C8 | 114.7 |
| C7-C8-C9 | 127.6 |
| C7-C8-N12 | 122.7 |
| C9-C8-N12 | 109.6 |